## Computed tautomeric equilibria (gas phase, 298.15 K, ±0.013 to 0.03 eV)

tautomer A,tautomer B,ΔH (A to B) (eV),ΔG (A to B) (eV)
SC(=NC1CO1)NC1CC1,S=C(NC1CC1)NC1CO1,-0.431,-0.446
SC(=NC1CC1)NC1CO1,S=C(NC1CC1)NC1CO1,-0.544,-0.539
SC(=Nc1cccs1)NCCl,S=C(NCCl)Nc1cccs1,-0.325,-0.317
SC(=NCCl)Nc1cccs1,S=C(NCCl)Nc1cccs1,-0.448,-0.458
S=C(N=C1CC=CS1)NCCl,S=C(NCCl)Nc1cccs1,-0.517,-0.521
SC(=NCCl)N=C1CC=CS1,S=C(NCCl)Nc1cccs1,-0.977,-0.961
SC(=Nc1ccc(Cl)cc1)N=C1CC=CS1,S=C(Nc1ccc(Cl)cc1)Nc1cccs1,-0.661,-0.661
SC(=Nc1ccc(Cl)cc1)Nc1cccs1,S=C(Nc1ccc(Cl)cc1)Nc1cccs1,-0.285,-0.246
S=C(N=C1CC=CS1)Nc1ccc(Cl)cc1,S=C(Nc1ccc(Cl)cc1)Nc1cccs1,-0.371,-0.394
SC(=Nc1cccs1)Nc1ccc(Cl)cc1,S=C(Nc1ccc(Cl)cc1)Nc1cccs1,-0.279,-0.264
[SiH3]N=C(S)NS,[SiH3]NC(=S)NS,-0.672,-0.615
[SiH3]NC(S)=NS,[SiH3]NC(=S)NS,-0.439,-0.407
C#CCNC=C(O)O,C#CCNCC(=O)O,-0.923,-0.924
CC(C)=NC=C(O)O,C=C(C)NCC(=O)O,-0.541,-0.537
C=C(C)NC=C(O)O,C=C(C)NCC(=O)O,-1.021,-1.037
CC(C)=NCC(=O)O,C=C(C)NCC(=O)O,0.183,0.199
C=CCNC=C(O)O,C=CCNCC(=O)O,-0.922,-0.908
C=C(O)CNC=C(O)O,CC(=O)CNCC(=O)O,-1.491,-1.526
C=C(O)CNCC(=O)O,CC(=O)CNCC(=O)O,-0.405,-0.435
CC(O)=CNCC(=O)O,CC(=O)CNCC(=O)O,-0.288,-0.294
CC(=O)CNC=C(O)O,CC(=O)CNCC(=O)O,-0.923,-0.903
CC(O)=NNC=C(O)O,CC(=O)NNCC(=O)O,-1.224,-1.272
C=C(O)NNC=C(O)O,CC(=O)NNCC(=O)O,-2.092,-2.138
CC(=O)NNC=C(O)O,CC(=O)NNCC(=O)O,-1.212,-1.217
CC(O)=NNCC(=O)O,CC(=O)NNCC(=O)O,-0.289,-0.344
C=C(O)ONC=C(O)O,CC(=O)ONCC(=O)O,-1.993,-2.044
CC(=O)ONC=C(O)O,CC(=O)ONCC(=O)O,-0.726,-0.763
C=C(O)ONCC(=O)O,CC(=O)ONCC(=O)O,-1.086,-1.113
CC(C)NC=C(O)O,CC(C)NCC(=O)O,-0.901,-0.875
CCNC=C(O)O,CCNCC(=O)O,-0.933,-0.914